Calculated enthalpies of isomers (gas phase, 298.15 K)

**C5H12N2 (±0.014 eV)**

isomer: relative enthalpy (eV)
N[C@@H]1CCCCN1: 0.000
NC1CCNCC1: 0.172
NCN1CCCC1: 0.474
CN1CC[C@@H](N)C1: 0.500
CN1CCNCC1: 0.634
NN1CCCCC1: 0.955

**C7H8FNO (±0.02 eV)**

C=C(CF)CO/C=C/C#N: 0.000
C=C(CC#N)CO/C=C\F: 0.236
C#CC[C@@](O)(C#N)CCF: 0.268

**C11H9N5 (±0.03 eV)**

c1cc(Nc2ccncn2)c2[nH]cnc2c1: 0.000
c1cc(Nc2cnccn2)c2nc[nH]c2c1: 0.235
c1cc2cc(Nc3nnc[nH]3)ccc2cn1: 0.849
c1cnc2ccc(Cc3nnn[nH]3)cc2c1: 1.430

**C8H10O3S (±0.01 eV)**

C#CC(=C)CO/C=C/S(C)(=O)=O: 0.000
C#CC(=C)CO/C=C\S(C)(=O)=O: 0.095

**C15H13ClOS (±0.03 eV)**

COc1ccc(C(=S)Cc2ccc(Cl)cc2)cc1: 0.000
C[S@@](=O)/C=C/c1cccc(-c2ccc(Cl)cc2)c1: 0.298

**C15H17N4O4P (±0.015 eV)**

COC(=O)c1cnoc1[P@@](CN)C/N=C(\C(N)=O)c1ccccc1: 0.000
COC(=O)c1cnoc1[P@@](CN)C/N=C(/C(N)=O)c1ccccc1: 0.060

**C8H9Cl2N (±0.02 eV)**

N[C@@H](Cl)Cc1ccc(Cl)cc1: 0.000
N[C@@H](CCl)c1ccc(Cl)cc1: 0.195
ClCC[C@@H](Cl)c1ccncc1: 0.329
ClC(Cl)CCc1ccncc1: 0.397

**C9H11FO2S (±0.02 eV)**

C[C@@H](CF)OC(=O)Cc1cccs1: 0.000
O[C@H](Cc1ccc(F)cc1)[C@@H](O)S: 0.091